**Calculated bonds broken and formed (isolated molecules, 298.15 K, bond dissociation enthalpies in kcal/mol, ±0.5 kcal/mol)**

C#CCOC(=O)C(O)C(F)(F)F + hydrogen bromide (Br) → C#CCBr + O=C(O)C(O)C(F)(F)F: ΔH -3.9 kcal/mol
  broken: C-O in C#CCOC(=O)C(O)C(F)(F)F 78.5, Br-H in hydrogen bromide (Br) 87.2
  formed: C-Br in C#CCBr 56.5, O-H in O=C(O)C(O)C(F)(F)F 113.1

C#CCOC(=O)C(O)CC + hydrogen chloride (Cl) → C#CCOC(=O)C(O)Cl + ethane (CC): ΔH 8.7 kcal/mol
  broken: C-C in C#CCOC(=O)C(O)CC 75.7, Cl-H in hydrogen chloride (Cl) 103.0
  formed: C-Cl in C#CCOC(=O)C(O)Cl 69.0, C-H in ethane (CC) 101.0

C#CCOC(=O)C(O)OC + hydrogen ([H][H]) → C#CCOC(=O)CO + methanol (CO): ΔH -9.4 kcal/mol
  broken: C-O in C#CCOC(=O)C(O)OC 75.7, H-H in hydrogen ([H][H]) 104.1
  formed: C-H in C#CCOC(=O)CO 84.5, O-H in methanol (CO) 104.7

C#CCOC(=O)C(O)OC(C)=O + hydrogen ([H][H]) → CC(=O)OCO + C#CCOC=O: ΔH -5.0 kcal/mol
  broken: C-C in C#CCOC(=O)C(O)OC(C)=O 88.5, H-H in hydrogen ([H][H]) 104.1
  formed: C-H in CC(=O)OCO 98.1, C-H in C#CCOC=O 99.5